**Reaction enthalpies from bond strengths (calculated, isolated molecules, 298.15 K, bond dissociation enthalpies in kcal/mol, from a machine-learned potential, ±0.4 kcal/mol)**

O=NCCO + hydrogen, [H][H] -> water, O + CCN=O; broken O-C in O=NCCO 93.5, H-H in hydrogen, [H][H] 104.1; formed O-H in water, O 118.6, C-H in CCN=O 101.1; ΔH 197.6 - 219.7 = -22.1 kcal/mol